## Computed conformers (gas phase, atoms numbered as in the SMILES, hydrogens last, ±0.4 kJ/mol)

### CN(/C=C/c1ccco1)CCC#N

{"conformer": "1", "shape": "C1-N2-C3-C4 -7°; C3-C4-C5-C6 179°; C1-N2-C10-C11 -71°; N2-C10-C11-C12 -179°", "energy_above_the_lowest_kj_per_mol": 0.00}
{"conformer": "2", "shape": "C1-N2-C3-C4 -5°; C3-C4-C5-C6 179°; C1-N2-C10-C11 -77°; N2-C10-C11-C12 69°", "energy_above_the_lowest_kj_per_mol": 0.14}
{"conformer": "3", "shape": "C1-N2-C3-C4 164°; C3-C4-C5-C6 180°; C1-N2-C10-C11 -85°; N2-C10-C11-C12 70°", "energy_above_the_lowest_kj_per_mol": 3.11}
{"conformer": "4", "shape": "C1-N2-C3-C4 -151°; C3-C4-C5-C6 179°; C1-N2-C10-C11 -134°; N2-C10-C11-C12 -176°", "energy_above_the_lowest_kj_per_mol": 4.80}
{"conformer": "5", "shape": "C1-N2-C3-C4 7°; C3-C4-C5-C6 178°; C1-N2-C10-C11 66°; N2-C10-C11-C12 67°", "energy_above_the_lowest_kj_per_mol": 5.00}

### CN(/C=C\c1ccco1)CCC#N

{"conformer": "1", "shape": "C1-N2-C3-C4 179°; C3-C4-C5-C6 40°; C1-N2-C10-C11 -100°; N2-C10-C11-C12 60°", "energy_above_the_lowest_kj_per_mol": 0.00}
{"conformer": "2", "shape": "C1-N2-C3-C4 178°; C3-C4-C5-C6 169°; C1-N2-C10-C11 -86°; N2-C10-C11-C12 -178°", "energy_above_the_lowest_kj_per_mol": 1.14}
{"conformer": "3", "shape": "C1-N2-C3-C4 178°; C3-C4-C5-C6 -150°; C1-N2-C10-C11 -101°; N2-C10-C11-C12 58°", "energy_above_the_lowest_kj_per_mol": 1.51}
{"conformer": "4", "shape": "C1-N2-C3-C4 71°; C3-C4-C5-C6 10°; C1-N2-C10-C11 -155°; N2-C10-C11-C12 64°", "energy_above_the_lowest_kj_per_mol": 1.87}
{"conformer": "5", "shape": "C1-N2-C3-C4 9°; C3-C4-C5-C6 -145°; C1-N2-C10-C11 -78°; N2-C10-C11-C12 -179°", "energy_above_the_lowest_kj_per_mol": 3.57}

### CN(/C=C/c1ccco1)CCN

{"conformer": "1", "shape": "C1-N2-C3-C4 -5°; C3-C4-C5-C6 -178°; C1-N2-C10-C11 -65°; N2-C10-C11-N12 -60°; C10-C11-N12-H25 -61°", "energy_above_the_lowest_kj_per_mol": 0.00}
{"conformer": "2", "shape": "C1-N2-C3-C4 -157°; C3-C4-C5-C6 179°; C1-N2-C10-C11 -127°; N2-C10-C11-N12 60°; C10-C11-N12-H25 -65°", "energy_above_the_lowest_kj_per_mol": 3.84}
{"conformer": "3", "shape": "C1-N2-C3-C4 -7°; C3-C4-C5-C6 179°; C1-N2-C10-C11 -70°; N2-C10-C11-N12 -179°; C10-C11-N12-H25 60°", "energy_above_the_lowest_kj_per_mol": 4.75}
{"conformer": "4", "shape": "C1-N2-C3-C4 7°; C3-C4-C5-C6 -179°; C1-N2-C10-C11 72°; N2-C10-C11-N12 180°; C10-C11-N12-H25 70°", "energy_above_the_lowest_kj_per_mol": 4.94}
{"conformer": "5", "shape": "C1-N2-C3-C4 10°; C3-C4-C5-C6 -180°; C1-N2-C10-C11 -146°; N2-C10-C11-N12 59°; C10-C11-N12-H25 -52°", "energy_above_the_lowest_kj_per_mol": 5.88}

### CN(/C=C\c1ccco1)CCN

{"conformer": "1", "shape": "C1-N2-C3-C4 13°; C3-C4-C5-C6 -145°; C1-N2-C10-C11 -73°; N2-C10-C11-N12 -62°; C10-C11-N12-H25 65°", "energy_above_the_lowest_kj_per_mol": 0.00}
{"conformer": "2", "shape": "C1-N2-C3-C4 22°; C3-C4-C5-C6 -154°; C1-N2-C10-C11 -101°; N2-C10-C11-N12 56°; C10-C11-N12-H25 174°", "energy_above_the_lowest_kj_per_mol": 1.87}
{"conformer": "3", "shape": "C1-N2-C3-C4 -12°; C3-C4-C5-C6 -44°; C1-N2-C10-C11 75°; N2-C10-C11-N12 61°; C10-C11-N12-H25 63°", "energy_above_the_lowest_kj_per_mol": 4.04}
{"conformer": "4", "shape": "C1-N2-C3-C4 -19°; C3-C4-C5-C6 -44°; C1-N2-C10-C11 -71°; N2-C10-C11-N12 -62°; C10-C11-N12-H25 -177°", "energy_above_the_lowest_kj_per_mol": 6.74}
{"conformer": "5", "shape": "C1-N2-C3-C4 12°; C3-C4-C5-C6 44°; C1-N2-C10-C11 -80°; N2-C10-C11-N12 179°; C10-C11-N12-H25 70°", "energy_above_the_lowest_kj_per_mol": 8.71}

### CN(/C=C\c1ccco1)C[S@](C)=O

{"conformer": "1", "shape": "C1-N2-C3-C4 163°; C3-C4-C5-C6 -117°; C1-N2-C10-S11 -78°; N2-C10-S11-C12 -171°", "energy_above_the_lowest_kj_per_mol": 0.00}
{"conformer": "2", "shape": "C1-N2-C3-C4 -21°; C3-C4-C5-C6 152°; C1-N2-C10-S11 76°; N2-C10-S11-C12 48°", "energy_above_the_lowest_kj_per_mol": 0.92}
{"conformer": "3", "shape": "C1-N2-C3-C4 21°; C3-C4-C5-C6 -153°; C1-N2-C10-S11 -77°; N2-C10-S11-C12 -64°", "energy_above_the_lowest_kj_per_mol": 1.55}
{"conformer": "4", "shape": "C1-N2-C3-C4 165°; C3-C4-C5-C6 53°; C1-N2-C10-S11 -82°; N2-C10-S11-C12 -170°", "energy_above_the_lowest_kj_per_mol": 2.73}

### CN(/C=C/c1ccco1)C[Si](C)(C)C

{"conformer": "1", "shape": "C1-N2-C3-C4 -162°; C3-C4-C5-C6 179°; C1-N2-C10-Si11 -110°; N2-C10-Si11-C12 176°", "energy_above_the_lowest_kj_per_mol": 0.00}
{"conformer": "2", "shape": "C1-N2-C3-C4 -6°; C3-C4-C5-C6 180°; C1-N2-C10-Si11 -72°; N2-C10-Si11-C12 67°", "energy_above_the_lowest_kj_per_mol": 0.42}
{"conformer": "3", "shape": "C1-N2-C3-C4 -164°; C3-C4-C5-C6 -179°; C1-N2-C10-Si11 83°; N2-C10-Si11-C12 122°", "energy_above_the_lowest_kj_per_mol": 3.26}
{"conformer": "4", "shape": "C1-N2-C3-C4 5°; C3-C4-C5-C6 -180°; C1-N2-C10-Si11 -96°; N2-C10-Si11-C12 178°", "energy_above_the_lowest_kj_per_mol": 3.29}
{"conformer": "5", "shape": "C1-N2-C3-C4 162°; C3-C4-C5-C6 179°; C1-N2-C10-Si11 -72°; N2-C10-Si11-C12 -44°", "energy_above_the_lowest_kj_per_mol": 3.59}